## Reaction energies, calculated (gas phase, 298.15 K, ±1.8 to 4 kJ/mol)

reaction: type | ΔH (kJ/mol) | ΔG (kJ/mol)
- C=CCC(C=C)OC(=O)Cc1cccs1 + O → C=CC(CCCO)OC(=O)Cc1cccs1: addition of water to the C=C bond | -38 | 13
- C=CCC(C=C)OC(=O)Cc1cccs1 + O → C=CCC(OC(=O)Cc1cccs1)C(C)O: addition of water to the C=C bond | -58 | -11
- C=CCC(C=C)OC(=O)Cc1cccs1 + [H][H] → C=CC(CCC)OC(=O)Cc1cccs1: hydrogenation of the C=C bond | -125 | -89
- C=CCC(C=C)OC(=O)Cc1cccs1 + O[N+](=O)[O-] → C=CCC(C=C)OC(=O)Cc1cc([N+](=O)[O-])cs1 + O: nitration of the aromatic ring with nitric acid | -118 | -113
- C=CCC(C=C)OC(=O)Cc1cccs1 + Cl → C=CC(CCCCl)OC(=O)Cc1cccs1: addition of hydrogen chloride to the C=C bond | -65 | -18
- C=CCC(C=C)OC(=O)Cc1cccs1 + ClCl → C=CCC(C=C)OC(=O)Cc1cc(Cl)cs1 + Cl: chlorination of the aromatic ring | -110 | -109
- C=CCC(C=C)OC(=O)Cc1cccs1 + C=CC=C → C=CC(CC1CC=CCC1)OC(=O)Cc1cccs1: Diels-Alder reaction with 1,3-butadiene | -165 | -101
- C=CCC(C=C)OC(=O)Cc1cccs1 + O → C=CCC(O)C=C + O=C(O)Cc1cccs1: hydrolysis of the C(=O)-O bond | 19 | 9
- CC#CC=CCl + Cl → CC#CCC(Cl)Cl: addition of hydrogen chloride to the C=C bond | -42 | 3
- CC#CC=CCl + ClCl → ClC=CC#CCCl + Cl: chlorination of a saturated carbon | -99 | -95
- CC#CC=CCl + C → C#CC=CCl + CC: exchange of groups with methane | 32 | 33
- CC#CC=CCl + Br → CC#CCC(Cl)Br: addition of hydrogen bromide to the C=C bond | -48 | -3
- CC#CC=CCl + BrBr → CC#CC(Br)C(Cl)Br: addition of bromine to the C=C bond | -79 | -32
- CC#CC=CCl + O → CC#CCC(O)Cl: addition of water to the C=C bond | -51 | -4
- CC#CC=CCl + [H][H] → CC#CCCCl: hydrogenation of the C=C bond | -116 | -80
- CC#CC=CCl + Br → CC#CC(Br)CCl: addition of hydrogen bromide to the C=C bond | -52 | -8
- CCC#CCCc1ccccc1 + ClCl → CCC#CCCc1cccc(Cl)c1 + Cl: chlorination of the aromatic ring | -127 | -123
- CCC#CCCc1ccccc1 + ClCl → CCC#CC(Cl)Cc1ccccc1 + Cl: chlorination of a saturated carbon | -118 | -116
- CCC#CCCc1ccccc1 + O[N+](=O)[O-] → CCC#CCCc1ccc([N+](=O)[O-])cc1 + O: nitration of the aromatic ring with nitric acid | -130 | -124
- CCC#CCCc1ccccc1 + ClCl → CCC#CCCc1ccccc1Cl + Cl: chlorination of the aromatic ring | -127 | -123
- CCC#CCCc1ccccc1 + C → CC#CCC + CCc1ccccc1: exchange of groups with methane | 12 | -2
- CCC#CCCc1ccccc1 + [H][H] → CCC=CCCc1ccccc1: hydrogenation of the C#C bond to C=C | -162 | -123
- CCC#CCCc1ccccc1 + O[N+](=O)[O-] → CCC#CCCc1ccccc1[N+](=O)[O-] + O: nitration of the aromatic ring with nitric acid | -120 | -112
- CCC#CCCc1ccccc1 + ClCl → ClCCC#CCCc1ccccc1 + Cl: chlorination of a saturated carbon | -120 | -118
- CCC(C)c1ccc(C(F)(F)F)cc1 + C → CCCC + Cc1ccc(C(F)(F)F)cc1: exchange of groups with methane | 18 | 6
- CCC(C)c1ccc(C(F)(F)F)cc1 + O[N+](=O)[O-] → CCC(C)c1ccc(C(F)(F)F)c([N+](=O)[O-])c1 + O: nitration of the aromatic ring with nitric acid | -95 | -87
- CCC(C)c1ccc(C(F)(F)F)cc1 + O[N+](=O)[O-] → CCC(C)c1ccc(C(F)(F)F)cc1[N+](=O)[O-] + O: nitration of the aromatic ring with nitric acid | -108 | -101
- CCC(C)c1ccc(C(F)(F)F)cc1 + ClCl → CC(CCCl)c1ccc(C(F)(F)F)cc1 + Cl: chlorination of a saturated carbon | -123 | -119
- CCC(C)c1ccc(C(F)(F)F)cc1 + ClCl → CCC(C)c1ccc(C(F)(F)F)c(Cl)c1 + Cl: chlorination of the aromatic ring | -111 | -107
- CCC(C)c1ccc(C(F)(F)F)cc1 + ClCl → CCC(C)(Cl)c1ccc(C(F)(F)F)cc1 + Cl: chlorination of a saturated carbon | -126 | -121
- CCC(C)c1ccc(C(F)(F)F)cc1 + ClCl → CCC(C)c1ccc(C(F)(F)F)cc1Cl + Cl: chlorination of the aromatic ring | -118 | -115
- CC(C)(C)c1ccc(Sc2cscn2)cc1 + C → CC(C)C + Cc1ccc(Sc2cscn2)cc1: exchange of groups with methane | 13 | 0
- CC(C)(C)c1ccc(Sc2cscn2)cc1 + O[N+](=O)[O-] → CC(C)(C)c1ccc(Sc2csc([N+](=O)[O-])n2)cc1 + O: nitration of the aromatic ring with nitric acid | -99 | -92
- CC(C)(C)c1ccc(Sc2cscn2)cc1 + ClCl → CC(C)(C)c1ccc(Sc2cscn2)c(Cl)c1 + Cl: chlorination of the aromatic ring | -119 | -115
- CC(C)(C)c1ccc(Sc2cscn2)cc1 + OO → CC(C)(C)c1ccc(S(=O)c2cscn2)cc1 + O: oxidation of the sulfur atom with hydrogen peroxide | -202 | -196
- CC(C)(C)c1ccc(Sc2cscn2)cc1 + ClCl → CC(C)(CCl)c1ccc(Sc2cscn2)cc1 + Cl: chlorination of a saturated carbon | -120 | -116
- CC(C)(C)c1ccc(Sc2cscn2)cc1 + ClCl → CC(C)(C)c1ccc(Sc2csc(Cl)n2)cc1 + Cl: chlorination of the aromatic ring | -112 | -108
- CC(C)(C)c1ccc(Sc2cscn2)cc1 + O[N+](=O)[O-] → CC(C)(C)c1ccc(Sc2cscn2)c([N+](=O)[O-])c1 + O: nitration of the aromatic ring with nitric acid | -107 | -100
- CCc1csc(-c2ccccc2)n1 + ClCl → CCc1nc(-c2ccccc2)sc1Cl + Cl: chlorination of the aromatic ring | -105 | -104
- CCc1csc(-c2ccccc2)n1 + ClCl → CC(Cl)c1csc(-c2ccccc2)n1 + Cl: chlorination of a saturated carbon | -125 | -121
- CCc1csc(-c2ccccc2)n1 + ClCl → ClCCc1csc(-c2ccccc2)n1 + Cl: chlorination of a saturated carbon | -121 | -117
- CCc1csc(-c2ccccc2)n1 + C → CC + Cc1csc(-c2ccccc2)n1: exchange of groups with methane | 11 | 7
- CCc1csc(-c2ccccc2)n1 + ClCl → CCc1csc(-c2cccc(Cl)c2)n1 + Cl: chlorination of the aromatic ring | -122 | -120
- CCc1csc(-c2ccccc2)n1 + O[N+](=O)[O-] → CCc1csc(-c2ccccc2[N+](=O)[O-])n1 + O: nitration of the aromatic ring with nitric acid | -102 | -95
- CCc1csc(-c2ccccc2)n1 + O[N+](=O)[O-] → CCc1csc(-c2ccc([N+](=O)[O-])cc2)n1 + O: nitration of the aromatic ring with nitric acid | -127 | -121